Bond strengths, calculated (isolated molecules, 298.15 K, machine-learned potential, ±0.5 kcal/mol)

C#Cc1cc([N+](=O)[O-])n[nH]1:

| bond | radicals formed | bond dissociation enthalpy (kcal/mol) |
| --- | --- | --- |
| C-C | [C]#C + O=[N+]([O-])c1c[c][nH]n1 | 146.1 |
| C-H | [C]#Cc1cc([N+](=O)[O-])n[nH]1 + hydrogen atom, [H] | 131.5 |
| C-H | C#Cc1[c]c([N+](=O)[O-])n[nH]1 + hydrogen atom, [H] | 123.8 |
| N-H | C#CC1=CC([N+](=O)[O-])=N[N]1 + hydrogen atom, [H] | 108.0 |
| C-N | C#Cc1c[c]n[nH]1 + O=[N+][O-] | 73.4 |

C=Cc1cc(Br)n[nH]1:

| bond | radicals formed | bond dissociation enthalpy (kcal/mol) |
| --- | --- | --- |
| C-C | vinyl radical, [CH]=C + Brc1c[c][nH]n1 | 123.7 |
| C-H | C=Cc1[c]c(Br)n[nH]1 + hydrogen atom, [H] | 121.8 |
| C-H | [CH]=Cc1cc(Br)n[nH]1 + hydrogen atom, [H] | 111.0 |
| C-H | C=[C]c1cc(Br)n[nH]1 + hydrogen atom, [H] | 105.0 |
| N-H | C=CC1=CC(Br)=N[N]1 + hydrogen atom, [H] | 98.7 |
| C-Br | C=Cc1c[c]n[nH]1 + bromine atom, [Br] | 84.8 |

C=Cc1cc(C#N)n[nH]1:

| bond | radicals formed | bond dissociation enthalpy (kcal/mol) |
| --- | --- | --- |
| C-C | C=Cc1c[c]n[nH]1 + [C]#N | 137.0 |
| C-C | vinyl radical, [CH]=C + N#Cc1c[c][nH]n1 | 124.6 |
| C-H | C=Cc1[c]c(C#N)n[nH]1 + hydrogen atom, [H] | 122.0 |
| C-H | [CH]=Cc1cc(C#N)n[nH]1 + hydrogen atom, [H] | 111.0 |
| C-H | C=[C]c1cc(C#N)n[nH]1 + hydrogen atom, [H] | 105.4 |
| N-H | C=CC1=CC(C#N)=N[N]1 + hydrogen atom, [H] | 101.0 |

C=Cc1cc(C(C)(C)C)[nH]n1:

| bond | radicals formed | bond dissociation enthalpy (kcal/mol) |
| --- | --- | --- |
| C-C | vinyl radical, [CH]=C + CC(C)(C)c1c[c]n[nH]1 | 122.0 |
| C-H | C=Cc1[c]c(C(C)(C)C)[nH]n1 + hydrogen atom, [H] | 119.8 |
| C-H | [CH]=Cc1cc(C(C)(C)C)[nH]n1 + hydrogen atom, [H] | 111.4 |
| C-C | C=Cc1c[c][nH]n1 + tert-butyl radical, C[C](C)C | 107.5 |
| C-H | C=[C]c1cc(C(C)(C)C)[nH]n1 + hydrogen atom, [H] | 107.4 |
| C-H | [CH2]C(C)(C)c1cc(C=C)n[nH]1 + hydrogen atom, [H] | 102.0 |
| N-H | C=CC1=N[N]C(C(C)(C)C)=C1 + hydrogen atom, [H] | 98.2 |
| C-C | C=Cc1cc([C](C)C)[nH]n1 + methyl radical, [CH3] | 76.0 |